**Enthalpies of isomers of C10H13FS, computed (isolated molecules, 298.15 K, from a machine-learned potential, ±2 kJ/mol)**

isomer                  relative enthalpy (kJ/mol)
CSC[C@@H](C)c1ccccc1F   15
CC(C)(C)c1ccc(F)c(S)c1  0